Deprotonation enthalpies (computed, gas phase, 298.15 K, from a machine-learned potential, ±0.5 kcal/mol)

O=C(CCl)OCF

| ion formed | atom | deprotonation enthalpy (kcal/mol) |
| --- | --- | --- |
| O=C([CH-]Cl)OCF | C | 351.9 |

OCN1C=CCC1

| ion formed | atom | deprotonation enthalpy (kcal/mol) |
| --- | --- | --- |
| [O-]CN1C=CCC1 | O | 367.0 |

CS(=O)(=O)C(N)CC=O

| ion formed | atom | deprotonation enthalpy (kcal/mol) |
| --- | --- | --- |
| CS(=O)(=O)C(N)[CH-]C=O | C | 342.7 |
| [CH2-]S(=O)(=O)C(N)CC=O | C | 357.7 |
| CS(=O)(=O)[C-](N)CC=O | C | 364.7 |

CC(=O)N=CC(C)C

| ion formed | atom | deprotonation enthalpy (kcal/mol) |
| --- | --- | --- |
| [CH2-]C(=O)N=CC(C)C | C | 364.0 |

COCCC(C)C(N)=O

| ion formed | atom | deprotonation enthalpy (kcal/mol) |
| --- | --- | --- |
| COCCC(C)C([NH-])=O | N | 358.7 |
| COCC[C-](C)C(N)=O | C | 375.5 |

C=CNC(C=C)P(C)C

| ion formed | atom | deprotonation enthalpy (kcal/mol) |
| --- | --- | --- |
| C=C[N-]C(C=C)P(C)C | N | 361.1 |

C#Cc1nnc(CN)o1

| ion formed | atom | deprotonation enthalpy (kcal/mol) |
| --- | --- | --- |
| [C-]#Cc1nnc(CN)o1 | C | 356.0 |
| C#Cc1nnc(C[NH-])o1 | N | 380.7 |

C#CC=CC1CC1C

| ion formed | atom | deprotonation enthalpy (kcal/mol) |
| --- | --- | --- |
| [C-]#CC=CC1CC1C | C | 374.9 |

C=CC1CCC(N)C1

| ion formed | atom | deprotonation enthalpy (kcal/mol) |
| --- | --- | --- |
| C=CC1CCC([NH-])C1 | N | 391.7 |

COC(=O)C1CCCO1

| ion formed | atom | deprotonation enthalpy (kcal/mol) |
| --- | --- | --- |
| COC(=O)[C-]1CCCO1 | C | 375.8 |

CC(N)CO

| ion formed | atom | deprotonation enthalpy (kcal/mol) |
| --- | --- | --- |
| CC(N)C[O-] | O | 373.0 |
| CC([NH-])CO | N | 383.0 |